# Computed conformers (gas phase, atoms numbered as in the SMILES, hydrogens last, machine-learned potential, ±0.004 eV)

## CC#CC(=O)/C=C\[C@@H](O)B(O)O

conformer  shape                                                                                                                                                           energy above the lowest (eV)
1          C3-C4-C6-C7 -156°; C6-C7-C8-O9 151°; C7-C8-O9-H19 119°; C7-C8-B10-O11 71°; C8-B10-O11-H20 2°; hydrogen bond O9-H···O12 2.13 Å; hydrogen bond O11-H···O5 1.81 Å  0.000
2          C3-C4-C6-C7 -155°; C6-C7-C8-O9 151°; C7-C8-O9-H19 119°; C7-C8-B10-O11 70°; C8-B10-O11-H20 2°; hydrogen bond O9-H···O12 2.13 Å; hydrogen bond O11-H···O5 1.81 Å  0.000
3          C3-C4-C6-C7 -156°; C6-C7-C8-O9 153°; C7-C8-O9-H19 -66°; C7-C8-B10-O11 69°; C8-B10-O11-H20 4°; hydrogen bond O11-H···O5 1.89 Å; hydrogen bond O12-H···O9 2.13 Å  0.058
4          C3-C4-C6-C7 -156°; C6-C7-C8-O9 150°; C7-C8-O9-H19 -66°; C7-C8-B10-O11 75°; C8-B10-O11-H20 1°; hydrogen bond O11-H···O5 1.86 Å                                   0.152
5          C3-C4-C6-C7 -178°; C6-C7-C8-O9 -179°; C7-C8-O9-H19 -179°; C7-C8-B10-O11 163°; C8-B10-O11-H20 175°                                                               0.367

## CC#CC(=O)/C=C/[C@@H](O)CCl

conformer  shape                                                                       energy above the lowest (eV)
1          C3-C4-C6-C7 -1°; C6-C7-C8-O9 -4°; C7-C8-O9-H18 175°; C7-C8-C10-Cl11 177°    0.000
2          C3-C4-C6-C7 -1°; C6-C7-C8-O9 -4°; C7-C8-O9-H18 175°; C7-C8-C10-Cl11 177°    0.000
3          C3-C4-C6-C7 -1°; C6-C7-C8-O9 5°; C7-C8-O9-H18 70°; C7-C8-C10-Cl11 -66°      0.022
4          C3-C4-C6-C7 -178°; C6-C7-C8-O9 -2°; C7-C8-O9-H18 175°; C7-C8-C10-Cl11 177°  0.027
5          C3-C4-C6-C7 1°; C6-C7-C8-O9 122°; C7-C8-O9-H18 72°; C7-C8-C10-Cl11 -65°     0.050

## CC#CC(=O)/C=C\[C@@H](O)CCl

conformer  shape                                                                                                      energy above the lowest (eV)
1          C3-C4-C6-C7 163°; C6-C7-C8-O9 70°; C7-C8-O9-H18 -72°; C7-C8-C10-Cl11 61°; hydrogen bond O9-H···O5 1.94 Å   0.000
2          C3-C4-C6-C7 -164°; C6-C7-C8-O9 156°; C7-C8-O9-H18 175°; C7-C8-C10-Cl11 -177°                               0.001
3          C3-C4-C6-C7 -175°; C6-C7-C8-O9 -48°; C7-C8-O9-H18 60°; C7-C8-C10-Cl11 59°; hydrogen bond O9-H···O5 1.80 Å  0.038
4          C3-C4-C6-C7 8°; C6-C7-C8-O9 155°; C7-C8-O9-H18 178°; C7-C8-C10-Cl11 180°                                   0.049
5          C3-C4-C6-C7 163°; C6-C7-C8-O9 72°; C7-C8-O9-H18 -70°; C7-C8-C10-Cl11 -59°; hydrogen bond O9-H···O5 1.98 Å  0.060

## CC#CC(=O)/C=C/[C@@H](O)Cc1ccccc1

conformer  shape                                                                                         energy above the lowest (eV)
1          C3-C4-C6-C7 -1°; C6-C7-C8-O9 -4°; C7-C8-O9-H23 177°; C7-C8-C10-C11 178°; C8-C10-C11-C12 94°   0.000
2          C3-C4-C6-C7 4°; C6-C7-C8-O9 -7°; C7-C8-O9-H23 -61°; C7-C8-C10-C11 58°; C8-C10-C11-C12 82°     0.011
3          C3-C4-C6-C7 0°; C6-C7-C8-O9 133°; C7-C8-O9-H23 173°; C7-C8-C10-C11 -177°; C8-C10-C11-C12 93°  0.026
4          C3-C4-C6-C7 -5°; C6-C7-C8-O9 126°; C7-C8-O9-H23 -54°; C7-C8-C10-C11 -50°; C8-C10-C11-C12 97°  0.027
5          C3-C4-C6-C7 0°; C6-C7-C8-O9 127°; C7-C8-O9-H23 -57°; C7-C8-C10-C11 66°; C8-C10-C11-C12 81°    0.036

## CC#CC(=O)/C=C\[C@@H](O)Cl

conformer  shape                                                                                  energy above the lowest (eV)
1          C3-C4-C6-C7 -178°; C6-C7-C8-O9 -29°; C7-C8-O9-H17 44°; hydrogen bond O9-H···O5 1.69 Å  0.000
2          C3-C4-C6-C7 -175°; C6-C7-C8-O9 142°; C7-C8-O9-H17 -176°                                0.084
3          C3-C4-C6-C7 161°; C6-C7-C8-O9 79°; C7-C8-O9-H17 -77°; hydrogen bond O9-H···O5 2.05 Å   0.121
4          C3-C4-C6-C7 20°; C6-C7-C8-O9 143°; C7-C8-O9-H17 -177°                                  0.125
5          C3-C4-C6-C7 19°; C6-C7-C8-O9 143°; C7-C8-O9-H17 -178°                                  0.126

17
CC#CC(=O)/C=C\[C@@H](O)Cl conformer 1, 0.000 eV
C -2.36 2.97 1.60
C -1.45 2.03 0.97
C -0.66 1.28 0.44
C 0.27 0.36 -0.18
O 1.30 0.79 -0.69
C -0.11 -1.06 -0.10
C 0.56 -2.13 -0.55
C 1.87 -2.24 -1.29
O 2.23 -1.22 -2.11
Cl 3.11 -2.55 0.05
H -1.87 3.47 2.43
H -3.25 2.46 1.96
H -2.67 3.73 0.88
H -1.05 -1.24 0.41
H 0.13 -3.10 -0.33
H 1.89 -3.16 -1.86
H 2.07 -0.38 -1.64

17
CC#CC(=O)/C=C\[C@@H](O)Cl conformer 2, 0.084 eV
C 0.71 4.19 -0.02
C 0.58 2.75 -0.14
C 0.49 1.55 -0.26
C 0.36 0.11 -0.40
O 1.09 -0.53 -1.14
C -0.73 -0.49 0.41
C -0.98 -1.80 0.52
C -0.25 -2.91 -0.13
O -0.19 -3.96 0.77
Cl -1.21 -3.40 -1.60
H 0.46 4.67 -0.96
H 0.04 4.58 0.75
H 1.73 4.46 0.24
H -1.34 0.21 0.96
H -1.80 -2.13 1.15
H 0.71 -2.62 -0.53
H 0.34 -4.67 0.39

17
CC#CC(=O)/C=C\[C@@H](O)Cl conformer 3, 0.121 eV
C -1.30 1.47 -3.59
C -0.86 1.10 -2.25
C -0.50 0.81 -1.13
C -0.06 0.43 0.19
O 0.44 1.24 0.96
C -0.27 -0.99 0.54
C 0.38 -1.61 1.55
C 1.40 -0.94 2.42
O 0.81 -0.14 3.40
Cl 2.36 -2.19 3.25
H -2.06 2.25 -3.53
H -1.72 0.61 -4.11
H -0.46 1.85 -4.16
H -0.97 -1.54 -0.06
H 0.16 -2.65 1.76
H 2.11 -0.37 1.82
H 0.55 0.66 2.93

17
CC#CC(=O)/C=C\[C@@H](O)Cl conformer 4, 0.125 eV
C -2.13 0.61 2.06
C -0.82 0.07 1.71
C 0.26 -0.36 1.38
C 1.52 -0.96 0.98
O 2.34 -1.32 1.81
C 1.78 -1.19 -0.46
C 1.21 -0.62 -1.53
C 0.17 0.44 -1.56
O 0.48 1.27 -2.63
Cl -1.46 -0.33 -1.81
H -2.03 1.63 2.42
H -2.79 0.60 1.20
H -2.58 0.01 2.86
H 2.58 -1.91 -0.62
H 1.55 -0.91 -2.52
H 0.07 0.98 -0.63
H -0.15 1.99 -2.65

## CC#CC(=O)/C=C/C(O)O

conformer  shape                                                                      energy above the lowest (eV)
1          C3-C4-C6-C7 -1°; C6-C7-C8-O9 124°; C7-C8-O9-H17 -56°; C7-C8-O10-H18 -179°  0.000
2          C3-C4-C6-C7 -1°; C6-C7-C8-O9 139°; C7-C8-O9-H17 177°; C7-C8-O10-H18 58°    0.005
3          C3-C4-C6-C7 -2°; C6-C7-C8-O9 16°; C7-C8-O9-H17 58°; C7-C8-O10-H18 177°     0.005
4          C3-C4-C6-C7 0°; C6-C7-C8-O9 131°; C7-C8-O9-H17 -179°; C7-C8-O10-H18 -58°   0.039
5          C3-C4-C6-C7 178°; C6-C7-C8-O9 124°; C7-C8-O9-H17 -55°; C7-C8-O10-H18 180°  0.044

18
CC#CC(=O)/C=C/C(O)O conformer 1, 0.000 eV
C 2.73 0.73 -2.59
C 1.41 0.29 -2.17
C 0.30 -0.08 -1.85
C -1.03 -0.53 -1.48
O -1.79 -0.98 -2.32
C -1.43 -0.41 -0.06
C -0.62 0.06 0.88
C -0.98 0.15 2.33
O -0.05 -0.55 3.13
O -2.28 -0.33 2.51
H 2.64 1.49 -3.36
H 3.29 1.15 -1.75
H 3.30 -0.11 -2.99
H -2.44 -0.74 0.16
H 0.38 0.38 0.63
H -0.90 1.18 2.67
H -0.03 -1.46 2.81
H -2.50 -0.24 3.44

18
CC#CC(=O)/C=C/C(O)O conformer 2, 0.005 eV
C 2.43 -1.24 -2.69
C 1.63 -0.22 -2.02
C 0.97 0.64 -1.48
C 0.19 1.69 -0.85
O 0.14 2.81 -1.32
C -0.54 1.35 0.39
C -0.54 0.13 0.93
C -1.28 -0.22 2.19
O -1.85 -1.48 1.96
O -2.25 0.73 2.56
H 2.29 -2.21 -2.22
H 3.48 -0.97 -2.64
H 2.14 -1.32 -3.74
H -1.09 2.17 0.84
H 0.02 -0.67 0.48
H -0.59 -0.25 3.03
H -2.30 -1.75 2.77
H -2.87 0.81 1.82

18
CC#CC(=O)/C=C/C(O)O conformer 3, 0.005 eV
C 1.13 -3.17 -1.82
C 1.08 -2.27 -0.67
C 1.05 -1.54 0.30
C 1.02 -0.68 1.46
O 1.69 -0.92 2.45
C 0.15 0.52 1.41
C -0.57 0.85 0.34
C -1.46 2.06 0.28
O -1.20 3.00 1.29
O -1.28 2.61 -1.00
H 0.13 -3.36 -2.19
H 1.60 -4.11 -1.54
H 1.72 -2.71 -2.62
H 0.13 1.11 2.31
H -0.55 0.23 -0.55
H -2.50 1.77 0.43
H -0.28 3.26 1.21
H -1.87 3.36 -1.08

18
CC#CC(=O)/C=C/C(O)O conformer 4, 0.039 eV
C -1.38 3.46 0.37
C -1.29 2.06 0.76
C -1.24 0.91 1.11
C -1.19 -0.48 1.55
O -1.86 -0.87 2.48
C -0.31 -1.40 0.81
C 0.45 -1.03 -0.23
C 1.37 -1.97 -0.95
O 1.10 -1.81 -2.32
O 2.72 -1.71 -0.66
H -0.75 3.66 -0.49
H -1.08 4.11 1.19
H -2.41 3.71 0.10
H -0.31 -2.42 1.17
H 0.43 -0.01 -0.58
H 1.20 -3.00 -0.62
H 1.66 -2.43 -2.79
H 2.90 -0.80 -0.90